Isomers of C11H13NO3 (computed, gas phase, 298.15 K, ±0.7 kcal/mol)

| isomer | ΔH relative to the lowest isomer listed (kcal/mol) |
| --- | --- |
| COc1ccc(C(=O)CCC(N)=O)cc1 | 0.0 |
| COC(=O)c1cccc(C(=O)CCN)c1 | 2.2 |
| O=C(N[C@@H]1CCOCO1)c1ccccc1 | 8.9 |
| COc1ccc(/C=C(\O)CC(N)=O)cc1 | 9.7 |
| C[C@@H](CCC#N)OC(=O)Cc1ccco1 | 17.0 |
| COc1ccc(/C=C/C(=O)OCN)cc1 | 19.3 |
| CC(=O)Oc1cc(CO)nc(C2CC2)c1 | 21.4 |
| C=C[C@@H](Nc1ccc(OC)cc1)C(=O)O | 25.0 |
| CN(/C=C\Oc1ccccc1)CC(=O)O | 26.7 |
| O=N[C@@H](CCc1ccccc1)CC(=O)O | 43.4 |
| C/C(=C/c1ccc([N+](=O)[O-])cc1)CCO | 80.0 |
| O=[N+]([O-])c1ccc(COCC2CC2)cc1 | 100.0 |